**Reaction enthalpies from bond strengths, calculated (gas phase, 298.15 K, bond dissociation enthalpies in kJ/mol, from a machine-learned potential, ±3 kJ/mol)**

COc1cc(COCN)cc(C(=NO)C(C)=O)c1 + methane (C) -> COc1cc(C)cc(C(=NO)C(C)=O)c1 + COCN: ΔH 25.2 kJ/mol
  broken: C-C in COc1cc(COCN)cc(C(=NO)C(C)=O)c1 417.4, C-H in methane (C) 438.0
  formed: C-C in COc1cc(C)cc(C(=NO)C(C)=O)c1 429.2, C-H in COCN 401.0